**Conformers, calculated (isolated molecules, atoms numbered as in the SMILES, hydrogens last, ±0.4 kJ/mol)**

OC[C@H]1C[C@@H]1/C=C/c1ccccc1

conformer: shape, relative energy (kJ/mol)
1: H14-O1-C2-C3 51°; O1-C2-C3-C4 -154°; C4-C5-C6-C7 -93°; C6-C7-C8-C9 178°, 0.0
2: H14-O1-C2-C3 -50°; O1-C2-C3-C4 83°; C4-C5-C6-C7 19°; C6-C7-C8-C9 -164°, 0.4
3: H14-O1-C2-C3 -50°; O1-C2-C3-C4 82°; C4-C5-C6-C7 14°; C6-C7-C8-C9 -18°, 1.3
4: H14-O1-C2-C3 -172°; O1-C2-C3-C4 -150°; C4-C5-C6-C7 17°; C6-C7-C8-C9 -8°, 3.5
5: H14-O1-C2-C3 58°; O1-C2-C3-C4 77°; C4-C5-C6-C7 15°; C6-C7-C8-C9 165°, 4.7

C[Si](C)(C)C1(Oc2ccns2)CCNCC1

1: C1-Si2-C5-O6 168°; Si2-C5-O6-C7 58°; C5-O6-C7-C8 -128°; Si2 on C5 equatorial; O6 on C5 axial, 0.0
2: C1-Si2-C5-O6 -52°; Si2-C5-O6-C7 -60°; C5-O6-C7-C8 -65°; Si2 on C5 equatorial; O6 on C5 axial, 2.3
3: C1-Si2-C5-O6 30°; Si2-C5-O6-C7 64°; C5-O6-C7-C8 11°; Si2 on C5 equatorial; O6 on C5 axial, 3.7